Bond strengths, calculated (gas phase, 298.15 K, machine-learned potential, ±0.5 kcal/mol)

CNC(=O)C(N)C1CC1

{"bond": "N-H", "radicals_formed": "C[N]C(=O)C(N)C1CC1 + [H]", "bond_dissociation_enthalpy_kcal_per_mol": 109.2}
{"bond": "C-H", "radicals_formed": "CNC(=O)C(N)C1[CH]C1 + [H]", "bond_dissociation_enthalpy_kcal_per_mol": 109.0}
{"bond": "C-H", "radicals_formed": "CNC(=O)C(N)[C]1CC1 + [H]", "bond_dissociation_enthalpy_kcal_per_mol": 106.5}
{"bond": "N-H", "radicals_formed": "CNC(=O)C([NH])C1CC1 + [H]", "bond_dissociation_enthalpy_kcal_per_mol": 100.9}
{"bond": "C-N", "radicals_formed": "C[NH] + NC([C]=O)C1CC1", "bond_dissociation_enthalpy_kcal_per_mol": 98.7}
{"bond": "C-N", "radicals_formed": "[CH3] + [NH]C(=O)C(N)C1CC1", "bond_dissociation_enthalpy_kcal_per_mol": 97.0}
{"bond": "C-H", "radicals_formed": "[CH2]NC(=O)C(N)C1CC1 + [H]", "bond_dissociation_enthalpy_kcal_per_mol": 93.0}
{"bond": "C-C", "radicals_formed": "CNC(=O)[CH]N + [CH]1CC1", "bond_dissociation_enthalpy_kcal_per_mol": 83.2}
{"bond": "C-C", "radicals_formed": "CN[C]=O + N[CH]C1CC1", "bond_dissociation_enthalpy_kcal_per_mol": 82.1}
{"bond": "C-H", "radicals_formed": "CNC(=O)[C](N)C1CC1 + [H]", "bond_dissociation_enthalpy_kcal_per_mol": 81.8}
{"bond": "C-N", "radicals_formed": "CNC(=O)[CH]C1CC1 + [NH2]", "bond_dissociation_enthalpy_kcal_per_mol": 80.1}

C=CCC1CN1[N+](=O)[O-]

{"bond": "C-H", "radicals_formed": "[CH]=CCC1CN1[N+](=O)[O-] + [H]", "bond_dissociation_enthalpy_kcal_per_mol": 112.0}
{"bond": "C-H", "radicals_formed": "C=[C]CC1CN1[N+](=O)[O-] + [H]", "bond_dissociation_enthalpy_kcal_per_mol": 108.8}
{"bond": "C-H", "radicals_formed": "C=CCC1[CH]N1[N+](=O)[O-] + [H]", "bond_dissociation_enthalpy_kcal_per_mol": 106.9}
{"bond": "C-H", "radicals_formed": "C=CC[C]1CN1[N+](=O)[O-] + [H]", "bond_dissociation_enthalpy_kcal_per_mol": 105.0}
{"bond": "C-C", "radicals_formed": "[CH]=C + [CH2]C1CN1[N+](=O)[O-]", "bond_dissociation_enthalpy_kcal_per_mol": 99.3}
{"bond": "C-H", "radicals_formed": "C=C[CH]C1CN1[N+](=O)[O-] + [H]", "bond_dissociation_enthalpy_kcal_per_mol": 85.9}
{"bond": "C-C", "radicals_formed": "[CH2]C=C + O=[N+]([O-])N1[CH]C1", "bond_dissociation_enthalpy_kcal_per_mol": 84.4}
{"bond": "N-N", "radicals_formed": "C=CCC1C[N]1 + O=[N+][O-]", "bond_dissociation_enthalpy_kcal_per_mol": 42.5}